**Bonds broken and formed, computed (gas phase, 298.15 K, bond dissociation enthalpies in kJ/mol, ±3 kJ/mol)**

CCc1cccc(CCl)c1 + OO (hydrogen peroxide) → O (water) + CCc1cccc(C(O)Cl)c1; broken H-C in CCc1cccc(CCl)c1 361.3, O-O in OO (hydrogen peroxide) 209.5; formed H-O in O (water) 496.4, C-O in CCc1cccc(C(O)Cl)c1 350.8; ΔH 570.8 - 847.2 = -276.4 kJ/mol

CC(=O)OCC(=O)Nc1cccc(CO)c1 + CCl (chloromethane) → CC(=O)OCC(=O)Nc1cccc(C(C)O)c1 + Cl (hydrogen chloride); broken C-H in CC(=O)OCC(=O)Nc1cccc(CO)c1 351.3, C-Cl in CCl (chloromethane) 349.7; formed C-C in CC(=O)OCC(=O)Nc1cccc(C(C)O)c1 317.8, H-Cl in Cl (hydrogen chloride) 431.1; ΔH 701.0 - 748.9 = -47.9 kJ/mol

c1ccc(-c2ccc(C3CO3)s2)cc1 + ClCl (chlorine) → Clc1ccc(C2CO2)s1 + Clc1ccccc1 (chlorobenzene); broken C-C in c1ccc(-c2ccc(C3CO3)s2)cc1 514.2, Cl-Cl in ClCl (chlorine) 242.0; formed C-Cl in Clc1ccc(C2CO2)s1 406.7, C-Cl in Clc1ccccc1 (chlorobenzene) 405.4; ΔH 756.2 - 812.1 = -55.9 kJ/mol